Isomers of C6H12BNO2, calculated (isolated molecules, 298.15 K, from a machine-learned potential, ±1.9 kJ/mol)

isomer: enthalpy above the lowest of these (kJ/mol)
N[C@@H]1CCC=C[C@H]1B(O)O: 0.0
CC(=O)CCBNC(C)=O: 145.2